Vibrations, computed (isolated molecules, harmonic)

**CC#CC/N=C(\Cc1ccc(C)cc1)OC, C14H17NO**

Frequencies (harmonic, cm-1): 15, 29, 41, 53, 63, 77, 82, 125, 176, 182, 193, 218, 233, 278, 296, 318, 341, 361, 366, 410, 431, 465, 489, 544, 629, 654, 704, 710, 769, 780, 801, 842, 849, 851, 933, 966, 981, 1006, 1009, 1042, 1056, 1060, 1064, 1068, 1092, 1135, 1169, 1185, 1207, 1210, 1214, 1226, 1246, 1259, 1300, 1334, 1341, 1364, 1366, 1417, 1418, 1445, 1473, 1482, 1488, 1489, 1492, 1496, 1502, 1507, 1509, 1556, 1623, 1665, 1727, 2318, 3015, 3038, 3042, 3052, 3055, 3093, 3104, 3106, 3116, 3120, 3125, 3132, 3162, 3167, 3171, 3179, 3198
Zero-point energy: 7.544 eV
Entropy at 298.15 K (vibrations below 60 cm^-1 counted as 60): 560.5 J/(mol K)
Rotational constants (GHz): 0.785, 0.375, 0.302

**c1cc(CC[C@@H]2CCc3sncc3C2)c2ncnnc2n1, C15H15N5S**

Frequencies (harmonic, cm-1): 19, 23, 51, 68, 96, 125, 172, 180, 209, 230, 262, 285, 300, 321, 351, 398, 428, 470, 479, 488, 517, 524, 536, 546, 601, 618, 627, 650, 669, 696, 733, 748, 768, 805, 840, 855, 862, 878, 887, 900, 915, 930, 966, 978, 988, 993, 996, 1013, 1052, 1058, 1086, 1109, 1119, 1126, 1149, 1170, 1176, 1196, 1232, 1237, 1260, 1266, 1290, 1298, 1315, 1322, 1325, 1355, 1366, 1376, 1387, 1402, 1410, 1415, 1423, 1459, 1460, 1481, 1488, 1495, 1504, 1509, 1517, 1551, 1594, 1601, 1651, 3021, 3030, 3030, 3033, 3042, 3048, 3066, 3079, 3083, 3089, 3109, 3167, 3187, 3189, 3206
Zero-point energy: 7.786 eV
Entropy at 298.15 K (vibrations below 60 cm^-1 counted as 60): 542.9 J/(mol K)
Rotational constants (GHz): 0.511, 0.177, 0.149